Geometry and vibrations of CC[C@@H]1CCC[C@@H](Cl)C1, C8H15Cl (computed, isolated molecules, Å, at the energy minimum):

24
CC[C@@H]1CCC[C@@H](Cl)C1
C -1.532 -0.844 2.441
C -1.501 0.198 1.330
C -0.202 0.223 0.531
C -0.194 1.390 -0.455
C 1.090 1.439 -1.274
C 1.307 0.130 -2.021
C 1.274 -1.070 -1.090
Cl 2.748 -1.070 -0.043
C 0.028 -1.087 -0.219
H -0.678 -0.724 3.109
H -2.438 -0.750 3.037
H -1.504 -1.859 2.046
H -1.654 1.188 1.765
H -2.336 0.032 0.643
H 0.629 0.362 1.231
H -1.052 1.285 -1.129
H -0.334 2.327 0.088
H 1.056 2.265 -1.986
H 1.939 1.621 -0.612
H 0.500 -0.010 -2.747
H 2.245 0.141 -2.575
H 1.352 -1.995 -1.655
H -0.826 -1.264 -0.884
H 0.083 -1.930 0.469

Vibrational wavenumbers, cm⁻¹: 75, 100, 141, 213, 225, 262, 313, 344, 391, 437, 472, 480, 602, 698, 770, 803, 869, 874, 899, 924, 937, 994, 1035, 1059, 1061, 1090, 1128, 1138, 1145, 1176, 1227, 1252, 1280, 1300, 1307, 1325, 1340, 1358, 1379, 1385, 1396, 1401, 1413, 1420, 1475, 1482, 1491, 1497, 1503, 1508, 1516, 3001, 3002, 3014, 3019, 3026, 3037, 3043, 3058, 3069, 3090, 3094, 3096, 3104, 3110, 3117
Zero-point energy: 136.9 kcal/mol
Entropy at 298.15 K (vibrations below 60 cm^-1 counted as 60): 398.5 J/(mol K)
Rotational constants (GHz): 1.895, 0.980, 0.758